# Tautomeric equilibria, calculated (gas phase, 298.15 K, ±0.5 kcal/mol)

tautomer A: tautomer B; ΔH (A to B) (kcal/mol); ΔG (A to B) (kcal/mol); B at equilibrium (%)
- OC(O)=C1CCCC(c2ccccc2)N1: O=C(O)C1CCCC(c2ccccc2)N1; -25.2; -24.6; >99
- CC(=O)CC(=O)C=[N+]([O-])O: CC(=O)CC(=O)C[N+](=O)[O-]; -5.0; -5.5; >99
- CC(O)=CC(O)=C[N+](=O)[O-]: CC(=O)CC(=O)C[N+](=O)[O-]; -0.6; -2.2; 98
- C=C(O)C=C(O)C[N+](=O)[O-]: CC(=O)CC(=O)C[N+](=O)[O-]; -14.3; -14.9; >99
- CC(O)=CC(O)=C=[N+]([O-])O: CC(=O)CC(=O)C[N+](=O)[O-]; -48.9; -48.9; >99
- C=C1NC=C(CN)N1: Cc1nc(CN)c[nH]1; -26.2; -27.1; >99
- Cc1ncc(CN)[nH]1: Cc1nc(CN)c[nH]1; 0.3; 0.0; 51